Computed bonds broken and formed (isolated molecules, 298.15 K, bond dissociation enthalpies in kJ/mol, ±2 kJ/mol)

NC1CCCC(C(=O)O)C1 + OO -> NC1CCCC(O)C1 + O=C(O)O: ΔH -279 kJ/mol
  broken: C-C in NC1CCCC(C(=O)O)C1 384, O-O in OO 210
  formed: C-O in NC1CCCC(O)C1 408, C-O in O=C(O)O 465